**Bonds broken and formed (computed, gas phase, 298.15 K, bond dissociation enthalpies in kJ/mol, from a machine-learned potential, ±2 kJ/mol)**

OC1CCCCC1Cl + C -> CCl + OC1CCCCC1; broken Cl-C in OC1CCCCC1Cl 369, C-H in C 438; formed Cl-C in CCl 350, C-H in OC1CCCCC1 417; ΔH 807 - 767 = 40 kJ/mol